Distorted molecules, calculated positions (Å) and forces (kcal/mol/Å, ±0.2). Atoms in the order of the SMILES, hydrogens last

O=C(O)C[C@@H]1C=CCC[C@H]1CCO

Energy above the relaxed shape: 41.1 kcal/mol

atom	x (Å)	y (Å)	z (Å)	Fx (kcal/mol/Å)	Fy (kcal/mol/Å)	Fz (kcal/mol/Å)
O1	0.687	2.610	1.213	30.2	-97.0	40.7
C2	1.080	1.471	1.658	-15.7	85.9	-44.0
O3	2.395	1.164	1.689	-54.8	-58.2	30.6
C4	0.209	0.349	2.127	-9.9	-19.0	1.4
C5	-0.079	-0.787	1.026	113.4	67.8	-14.7
C6	1.189	-1.665	0.934	-42.1	5.9	-96.9
C7	1.570	-2.139	-0.291	-65.7	35.9	19.8
C8	0.873	-1.917	-1.639	-19.3	33.3	40.7
C9	-0.536	-1.240	-1.428	77.8	14.5	32.4
C10	-0.396	-0.154	-0.344	-33.0	8.8	8.2
C11	-1.715	0.664	-0.204	50.9	21.6	27.7
C12	-1.952	1.631	-1.299	114.3	29.2	-12.6
O13	-0.766	2.605	-1.357	-46.5	-37.1	-57.0
H14	2.866	1.871	1.361	35.8	60.9	-28.6
H15	-0.745	0.742	2.489	7.4	2.8	-2.3
H16	0.713	-0.139	2.974	-3.5	3.5	-5.6
H17	-0.837	-1.335	1.396	-65.8	-42.2	26.1
H18	1.745	-1.968	1.746	20.9	-7.5	44.1
H19	2.365	-2.768	-0.318	56.4	-39.2	-2.2
H20	1.486	-1.195	-2.152	7.8	3.2	-14.5
H21	0.819	-2.828	-2.203	-0.2	-9.9	-6.0
H22	-0.882	-0.781	-2.301	-16.3	6.1	-33.1
H23	-1.166	-1.953	-1.017	-37.9	-33.7	7.0
H24	0.279	0.637	-0.640	23.2	-7.6	0.8
H25	-1.701	1.186	0.807	-6.5	-10.6	-33.7
H26	-2.452	-0.032	-0.224	-62.8	-47.1	7.6
H27	-1.920	1.278	-2.316	-2.3	-17.2	-3.3
H28	-2.774	2.212	-1.208	-64.3	37.2	14.7
H29	-0.507	2.864	-0.509	8.4	9.5	52.4

FC[C@@H]1C=CC2=CC=C[C@@H]21

Energy above the relaxed shape: 9.7 kcal/mol

atom	x (Å)	y (Å)	z (Å)	Fx (kcal/mol/Å)	Fy (kcal/mol/Å)	Fz (kcal/mol/Å)
F1	1.649	-1.439	1.691	15.0	-0.3	18.9
C2	0.735	-1.678	0.713	5.2	-19.0	-28.7
C3	-0.479	-0.866	0.953	-46.7	20.7	-8.2
C4	-1.620	-1.210	-0.067	66.6	89.2	-20.9
C5	-1.609	-0.277	-1.102	-30.7	-54.2	1.4
C6	-0.636	0.731	-0.881	12.6	7.7	30.9
C7	0.244	1.521	-1.551	-9.6	-11.3	4.7
C8	1.278	1.906	-0.588	13.4	4.9	19.5
C9	1.062	1.355	0.658	-12.6	7.5	-33.2
C10	-0.275	0.628	0.627	45.8	-4.6	-45.4
H11	1.226	-1.458	-0.247	-7.3	5.8	3.2
H12	0.495	-2.744	0.675	1.1	-0.4	7.7
H13	-0.836	-0.988	1.986	6.1	-4.6	-5.5
H14	-2.126	-2.088	-0.022	-38.3	-52.4	0.6
H15	-2.223	-0.404	-2.011	9.4	4.4	14.2
H16	0.234	1.730	-2.624	2.5	-0.3	11.8
H17	2.121	2.572	-0.832	-11.7	-10.6	3.4
H18	1.657	1.549	1.526	2.9	-0.3	5.1
H19	-0.980	1.208	1.150	-23.7	17.9	20.3

C[Si](C)(C)/C=C\CN

Energy above the relaxed shape: 5.4 kcal/mol

atom	x (Å)	y (Å)	z (Å)	Fx (kcal/mol/Å)	Fy (kcal/mol/Å)	Fz (kcal/mol/Å)
C1	1.945	0.313	-1.097	-15.9	4.1	1.2
Si2	0.795	0.585	0.385	17.0	-15.5	-4.1
C3	1.438	1.990	1.400	15.6	3.7	17.4
C4	0.748	-0.970	1.456	33.5	-1.0	-19.7
C5	-0.900	1.035	-0.161	-40.7	38.9	-0.4
C6	-1.800	0.309	-0.852	27.9	-27.0	-0.3
C7	-1.540	-1.133	-1.320	-45.8	26.2	24.9
N8	-2.373	-2.120	-0.593	-2.5	5.6	-13.7
H9	2.947	0.093	-0.734	1.7	-3.6	-3.1
H10	1.565	-0.496	-1.744	8.4	6.7	6.0
H11	1.988	1.237	-1.694	0.3	-6.9	3.1
H12	1.489	2.915	0.844	-3.3	6.5	-7.0
H13	2.474	1.837	1.783	-17.6	-3.2	-3.6
H14	0.769	2.166	2.252	5.3	-0.8	-1.6
H15	0.109	-0.845	2.294	-14.2	2.7	19.3
H16	0.419	-1.845	0.889	0.7	1.1	1.6
H17	1.784	-1.177	1.827	-18.6	2.3	-5.5
H18	-1.309	2.068	0.124	18.1	-31.0	-6.1
H19	-2.777	0.686	-1.073	-11.6	6.5	-2.1
H20	-1.786	-1.213	-2.355	-2.3	-3.0	-18.5
H21	-0.526	-1.360	-1.197	33.3	-11.4	4.5
H22	-3.359	-1.962	-0.836	14.5	-2.4	8.6
H23	-2.259	-1.990	0.404	-3.7	1.5	-0.9

C=C[C@@H]([C@H]1CO1)[S@@](C)=O

Energy above the relaxed shape: 27.0 kcal/mol

atom	x (Å)	y (Å)	z (Å)	Fx (kcal/mol/Å)	Fy (kcal/mol/Å)	Fz (kcal/mol/Å)
C1	0.101	-0.761	2.299	0.4	1.1	0.4
C2	0.357	-0.554	1.006	-0.1	-2.3	0.6
C3	0.021	0.718	0.314	-3.6	3.3	7.7
C4	0.866	1.045	-0.888	-2.8	0.3	-2.7
C5	2.251	0.599	-1.009	0.6	-1.3	1.2
O6	1.209	-0.044	-1.750	-0.1	0.4	0.0
S7	-1.762	0.782	-0.186	-62.3	-10.5	96.4
C8	-1.845	-0.789	-1.048	-6.9	-1.2	4.7
O9	-2.714	0.600	1.302	73.6	8.4	-108.3
H10	-0.332	0.013	2.917	-0.6	-0.4	-0.7
H11	0.306	-1.717	2.759	0.3	0.2	-0.3
H12	0.758	-1.349	0.391	0.1	-0.2	-0.3
H13	0.058	1.559	1.011	0.5	-0.5	0.0
H14	0.576	1.944	-1.422	0.2	0.2	0.2
H15	2.680	-0.001	-0.217	-0.1	0.1	-0.1
H16	2.944	1.175	-1.607	-0.2	0.4	0.1
H17	-1.691	-1.584	-0.322	-0.2	0.3	-0.5
H18	-1.093	-0.817	-1.835	0.5	2.1	1.2
H19	-2.846	-0.853	-1.467	0.7	-0.3	0.5